Proton affinities, computed (gas phase, 298.15 K, ±1.9 kJ/mol)

C#CCC=CCSC

| ion formed | atom | proton affinity (kJ/mol) |
| --- | --- | --- |
| C#CCC=CC[SH+]C | S | 847 |

CC(C)CN=CCF

| ion formed | atom | proton affinity (kJ/mol) |
| --- | --- | --- |
| CC(C)C[NH+]=CCF | N | 932 |